Electron affinities of radicals, computed (gas phase, 298.15 K, ±2 kJ/mol)

radical         anion            electron affinity (kJ/mol)
COc1ccncc1[NH]  COc1ccncc1[NH-]  165.5
COc1cnccc1[NH]  COc1cnccc1[NH-]  200.7
COc1cnccc1[O]   COc1cnccc1[O-]   269.2